Calculated bond lengths and angles (gas phase, atoms numbered as in the SMILES, hydrogens last)

C[C@H]1CC[C@H]2C[C@@H](O)NCC[C@@H]2[C@H]1/C=N\O:

bond: length (Å)
C1-C2: 1.527
C2-C3: 1.525
C3-C4: 1.520
C4-C5: 1.530
C5-C6: 1.532
C6-C7: 1.519
C7-O8: 1.435
C7-N9: 1.432
N9-C10: 1.460
C10-C11: 1.522
C11-C12: 1.533
C12-C13: 1.540
C13-C14: 1.499
C14=N15: 1.276
N15-O16: 1.409
C13-C2: 1.542
C12-C5: 1.540
C1-H17: 1.090
C1-H18: 1.090
C1-H19: 1.090
C2-H20: 1.092
C3-H21: 1.092
C3-H22: 1.094
C4-H23: 1.092
C4-H24: 1.094
C5-H25: 1.096
C6-H26: 1.091
C6-H27: 1.093
C7-H28: 1.093
O8-H29: 0.959
N9-H30: 1.009
C10-H31: 1.095
C10-H32: 1.090
C11-H33: 1.093
C11-H34: 1.094
C12-H35: 1.099
C13-H36: 1.093
C14-H37: 1.085
O16-H38: 0.959

angle: value (degrees)
C1-C2-C3: 112.0
C1-C2-C13: 113.3
C3-C2-C13: 108.6
C2-C3-C4: 111.6
C3-C4-C5: 112.9
C4-C5-C6: 108.4
C4-C5-C12: 111.1
C6-C5-C12: 111.8
C5-C6-C7: 116.6
C6-C7-O8: 104.5
C6-C7-N9: 112.1
O8-C7-N9: 114.5
C7-N9-C10: 116.2
N9-C10-C11: 110.8

NC(=O)[C@]12CC[C@H](N)C[C@H]1CC[C@H]2COc1ccncn1:

bond: length (Å)
N1-C2: 1.366
C2=O3: 1.217
C2-C4: 1.533
C4-C5: 1.532
C5-C6: 1.526
C6-C7: 1.519
C7-N8: 1.462
C7-C9: 1.522
C9-C10: 1.524
C10-C11: 1.540
C11-C12: 1.543
C12-C13: 1.538
C13-C14: 1.514
C14-O15: 1.435
O15-C16: 1.335
C16:C17: 1.400
C17:C18: 1.374
C18:N19: 1.348
N19:C20: 1.322
C20:N21: 1.341
C10-C4: 1.547
N21:C16: 1.323
C13-C4: 1.548
N1-H22: 1.005
N1-H23: 1.002
C5-H24: 1.094
C5-H25: 1.089
C6-H26: 1.093
C6-H27: 1.090
C7-H28: 1.099
N8-H29: 1.012
N8-H30: 1.012
C9-H31: 1.093
C9-H32: 1.094
C10-H33: 1.093
C11-H34: 1.089
C11-H35: 1.089
C12-H36: 1.092
C12-H37: 1.089
C13-H38: 1.092
C14-H39: 1.089
C14-H40: 1.088
C17-H41: 1.079
C18-H42: 1.082
C20-H43: 1.082

angle: value (degrees)
N1-C2-O3: 120.6
N1-C2-C4: 116.2
O3-C2-C4: 123.2
C2-C4-C5: 109.1
C2-C4-C10: 112.6
C2-C4-C13: 111.9
C5-C4-C10: 110.3
C5-C4-C13: 111.9
C10-C4-C13: 100.8
C4-C5-C6: 112.7
C5-C6-C7: 111.6
C6-C7-N8: 109.5
C6-C7-C9: 109.8
N8-C7-C9: 108.7